Relaxed molecules: computed positions (Å); atoms in the order of the SMILES, hydrogens last

## C/C(=C\[S@](C)=O)C(F)(F)F

Double bonds: C2=C3, S4=O6

Angles: C1–C2–C3 129°, C1–C2–C7 114°, C3–C2–C7 118°, C2–C3–S4 128°, C3–S4–C5 95°, C3–S4–O6 111°, C5–S4–O6 107°, C2–C7–F8 111°, C2–C7–F9 111°, C2–C7–F10 114°, F8–C7–F9 107°, F8–C7–F10 107°, F9–C7–F10 107°

C2=C3 E: C7 and S4 on opposite sides

atom x y z
C1 -1.156 1.465 -0.521
C2 -0.804 0.010 -0.464
C3 0.400 -0.550 -0.339
S4 1.978 0.261 -0.294
C5 2.474 -0.464 1.277
O6 1.830 1.712 -0.064
C7 -1.994 -0.911 -0.568
F8 -2.872 -0.661 0.412
F9 -2.639 -0.727 -1.726
F10 -1.679 -2.206 -0.493
H11 -0.267 2.082 -0.506
H12 -1.734 1.664 -1.423
H13 -1.785 1.724 0.331
H14 0.505 -1.628 -0.338
H15 1.771 -0.148 2.044
H16 2.504 -1.548 1.188
H17 3.467 -0.078 1.488

## CC[C@H](O)/C=C\C(=O)C(C)=O

Double bonds: C5=C6, C7=O8, C9=O11

Angles: C1–C2–C3 113°, C2–C3–O4 108°, C2–C3–C5 111°, O4–C3–C5 111°, C3–C5–C6 126°, C5–C6–C7 124°, C6–C7–O8 125°, C6–C7–C9 117°, O8–C7–C9 118°, C7–C9–C10 116°, C7–C9–O11 120°, C10–C9–O11 124°

C3 [C@H]: H17, O4, C5 anticlockwise seen from C2
C5=C6 Z: C3 and C7 on the same side

atom x y z
C1 -0.759 -3.659 0.027
C2 -0.098 -2.631 0.930
C3 0.086 -1.290 0.248
O4 0.972 -1.477 -0.844
C5 0.628 -0.262 1.216
C6 0.715 1.062 1.006
C7 0.292 1.719 -0.234
O8 0.083 1.154 -1.295
C9 0.122 3.248 -0.178
C10 -0.385 3.903 -1.426
O11 0.404 3.845 0.837
H12 -0.173 -3.804 -0.877
H13 -1.758 -3.330 -0.265
H14 -0.856 -4.618 0.533
H15 -0.694 -2.479 1.833
H16 0.886 -2.983 1.249
H17 -0.883 -0.937 -0.124
H18 0.893 -0.679 -1.378
H19 0.972 -0.637 2.174
H20 1.085 1.715 1.783
H21 -1.362 3.496 -1.685
H22 -0.448 4.974 -1.269
H23 0.278 3.673 -2.259

## CC(C)(C)CNC(=O)C(N)N

Double bond: C7=O8

Angles: C1–C2–C3 110°, C1–C2–C4 110°, C1–C2–C5 110°, C3–C2–C4 110°, C3–C2–C5 107°, C4–C2–C5 110°, C2–C5–N6 114°, C5–N6–C7 123°, N6–C7–O8 125°, N6–C7–C9 115°, O8–C7–C9 121°, C7–C9–N10 107°, C7–C9–N11 111°, N10–C9–N11 113°

atom x y z
C1 -0.729 -1.607 -1.215
C2 -1.276 -0.187 -1.329
C3 -1.705 0.087 -2.768
C4 -2.473 -0.018 -0.397
C5 -0.183 0.828 -0.975
N6 0.338 0.692 0.367
C7 1.529 0.126 0.628
O8 2.292 -0.316 -0.219
C9 1.870 0.011 2.120
N10 3.302 0.192 2.248
N11 1.095 0.953 2.912
H12 -1.495 -2.330 -1.498
H13 0.136 -1.745 -1.864
H14 -0.419 -1.827 -0.194
H15 -2.091 1.102 -2.875
H16 -0.864 -0.031 -3.453
H17 -2.489 -0.606 -3.073
H18 -2.881 0.993 -0.464
H19 -2.196 -0.209 0.640
H20 -3.265 -0.719 -0.662
H21 -0.580 1.839 -1.094
H22 0.660 0.708 -1.654
H23 -0.161 1.041 1.170
H24 1.533 -0.992 2.412
H25 3.665 -0.314 3.044
H26 3.746 -0.170 1.412
H27 1.059 0.652 3.876
H28 1.581 1.843 2.904